## Calculated conformers (isolated molecules, atoms numbered as in the SMILES, hydrogens last, machine-learned potential, ±0.4 kJ/mol)

### C#C[C@@H]1C[C@@H](C(C)C)CC[C@H]1Cc1ccccc1

conformer  shape                                                                                                                  ΔE (kJ/mol)
1          C4-C5-C6-C7 -69°; C10-C11-C12-C13 -177°; C11-C12-C13-C14 70°; C2 on C3 axial; C6 on C5 equatorial; C12 on C11 axial    0.00
2          C4-C5-C6-C7 179°; C10-C11-C12-C13 -176°; C11-C12-C13-C14 70°; C2 on C3 axial; C6 on C5 equatorial; C12 on C11 axial    0.09
3          C4-C5-C6-C7 -69°; C10-C11-C12-C13 -174°; C11-C12-C13-C14 -108°; C2 on C3 axial; C6 on C5 equatorial; C12 on C11 axial  0.09
4          C4-C5-C6-C7 179°; C10-C11-C12-C13 -179°; C11-C12-C13-C14 69°; C2 on C3 axial; C6 on C5 equatorial; C12 on C11 axial    0.11
5          C4-C5-C6-C7 67°; C10-C11-C12-C13 -178°; C11-C12-C13-C14 -110°; C2 on C3 axial; C6 on C5 equatorial; C12 on C11 axial   0.16

### C#C[C@@H]1C[C@H](C(C)C)CC[C@@H]1Cc1ccccc1

conformer  shape                                                                                                                     ΔE (kJ/mol)
1          C4-C5-C6-C7 57°; C10-C11-C12-C13 64°; C11-C12-C13-C14 73°; C2 on C3 equatorial; C6 on C5 equatorial; C12 on C11 axial     0.00
2          C4-C5-C6-C7 167°; C10-C11-C12-C13 61°; C11-C12-C13-C14 71°; C2 on C3 equatorial; C6 on C5 equatorial; C12 on C11 axial    0.15
3          C4-C5-C6-C7 -67°; C10-C11-C12-C13 -61°; C11-C12-C13-C14 91°; C2 on C3 equatorial; C6 on C5 equatorial; C12 on C11 axial   10.58
4          C4-C5-C6-C7 180°; C10-C11-C12-C13 161°; C11-C12-C13-C14 120°; C2 on C3 equatorial; C6 on C5 equatorial; C12 on C11 axial  11.58

### C#C[C@@H]1C[C@H](C(C)C)CC[C@H]1Cc1ccccc1

conformer  shape                                                                                                                            ΔE (kJ/mol)
1          C4-C5-C6-C7 59°; C10-C11-C12-C13 61°; C11-C12-C13-C14 -92°; C2 on C3 equatorial; C6 on C5 equatorial; C12 on C11 equatorial      0.00
2          C4-C5-C6-C7 -58°; C10-C11-C12-C13 63°; C11-C12-C13-C14 89°; C2 on C3 equatorial; C6 on C5 equatorial; C12 on C11 equatorial      0.16
3          C4-C5-C6-C7 -55°; C10-C11-C12-C13 -63°; C11-C12-C13-C14 105°; C2 on C3 equatorial; C6 on C5 equatorial; C12 on C11 equatorial    0.72
4          C4-C5-C6-C7 -56°; C10-C11-C12-C13 -164°; C11-C12-C13-C14 -120°; C2 on C3 equatorial; C6 on C5 equatorial; C12 on C11 equatorial  11.65
5          C4-C5-C6-C7 167°; C10-C11-C12-C13 -166°; C11-C12-C13-C14 59°; C2 on C3 equatorial; C6 on C5 equatorial; C12 on C11 equatorial    11.67

### C#C[C@@H]1C[C@@H](N)CC[C@@H]1[N+](=O)[O-]

conformer  shape                                                                                             ΔE (kJ/mol)
1          C4-C5-N6-H18 179°; C8-C9-N10-O11 174°; C2 on C3 axial; N6 on C5 equatorial; N10 on C9 equatorial  0.00
2          C4-C5-N6-H18 -62°; C8-C9-N10-O11 -77°; C2 on C3 equatorial; N6 on C5 axial; N10 on C9 axial       3.31
3          C4-C5-N6-H18 -68°; C8-C9-N10-O11 122°                                                             22.49
4          C4-C5-N6-H18 179°; C8-C9-N10-O11 -179°                                                            23.00